## Calculated deprotonation enthalpies (gas phase, 298.15 K, machine-learned potential, ±0.5 kcal/mol)

### C=Cc1cscc1CN

ion formed: atom | deprotonation enthalpy (kcal/mol)
C=Cc1cscc1C[NH-]: N | 387.3

### C=Cc1cscc1CO

C=Cc1cscc1C[O-]: O | 366.9